## Geometry and vibrations, calculated (gas phase, Å, at the energy minimum)

### C[C@H](CF)OC(=O)CCCl, C6H10ClFO2

20
C[C@H](CF)OC(=O)CCCl C6H10ClFO2
F -0.2181 0.2687 3.3131
H 2.8353 -1.0467 1.0986
C -0.3903 0.7488 -0.5040
H -2.5041 0.8789 -3.2113
H 1.5100 -2.0588 0.4989
H -0.9189 1.6505 -2.9628
O -0.3447 -0.1124 0.5211
H 1.4546 -0.8371 3.2006
H 1.2704 0.8769 1.3347
Cl -0.7364 -0.6563 -3.3301
H -2.2949 1.5767 -0.8600
C 1.8898 -1.0392 0.5581
C -1.5493 0.8071 -2.7018
O 0.5152 1.4764 -0.8217
H -2.2705 -0.1882 -0.9241
H -0.0319 -1.5808 2.5545
C -1.7261 0.7094 -1.2037
H 2.0719 -0.6734 -0.4489
C 0.8933 -0.1416 1.2604
C 0.5445 -0.6591 2.6284

Harmonic vibrations (cm^-1): 19, 44, 74, 100, 147, 167, 209, 238, 259, 330, 386, 426, 470, 516, 611, 690, 705, 858, 888, 935, 955, 962, 1005, 1068, 1088, 1129, 1156, 1176, 1193, 1237, 1265, 1292, 1334, 1339, 1384, 1417, 1420, 1443, 1469, 1484, 1499, 1507, 1510, 1795, 3048, 3055, 3063, 3099, 3107, 3120, 3131, 3137, 3148, 3174
Zero-point energy: 4.357 eV
Entropy at 298.15 K (vibrations below 60 cm^-1 counted as 60): 443.9 J/(mol K)
Rotational constants (GHz): 2.191, 0.519, 0.477

### C[C@H]1C[C@H](/C=N/O)[C@@H](OC(F)(F)F)C1, C8H12F3NO2

26
C[C@H]1C[C@H](/C=N/O)[C@@H](OC(F)(F)F)C1 C8H12F3NO2
N -1.7971 1.5658 1.1699
C 0.5341 0.6062 -0.8162
H -1.4509 0.1891 -1.5407
C -0.5233 -0.3664 -1.3857
F 3.2560 1.0901 0.5716
C -0.7563 -1.3721 -0.2533
F 3.8298 -0.7442 1.5516
C 2.8475 0.1307 1.4144
O -3.0663 2.1135 1.4005
O 1.7631 -0.5127 0.9840
C -0.6039 -0.5233 1.0169
F 2.6582 0.7298 2.5983
C 0.6159 0.3328 0.6901
H -1.7212 -1.8748 -0.3187
H -0.4168 -1.1338 1.9011
H 0.0445 -0.2614 -3.4722
H -2.9028 3.0565 1.3320
H 0.0250 -2.1346 -0.2641
H -2.7705 -0.2135 1.4625
H 0.8137 -1.5711 -2.5755
H 0.6764 1.2317 1.2964
H -0.8811 -1.7012 -3.0532
H 1.5110 0.4341 -1.2651
H 0.2628 1.6444 -0.9958
C -0.1149 -1.0118 -2.6981
C -1.8328 0.2964 1.2495

Harmonic vibrations (cm^-1): 30, 36, 57, 76, 112, 126, 189, 214, 247, 264, 302, 322, 356, 396, 398, 445, 452, 501, 580, 614, 634, 652, 697, 792, 817, 854, 888, 905, 926, 943, 966, 985, 1002, 1040, 1044, 1080, 1114, 1144, 1164, 1181, 1192, 1242, 1263, 1268, 1285, 1307, 1320, 1322, 1339, 1346, 1369, 1392, 1417, 1424, 1443, 1481, 1499, 1505, 1508, 1702, 3030, 3040, 3049, 3074, 3076, 3101, 3107, 3110, 3114, 3125, 3136, 3845
Zero-point energy: 5.578 eV
Entropy at 298.15 K (vibrations below 60 cm^-1 counted as 60): 492.1 J/(mol K)
Rotational constants (GHz): 0.892, 0.446, 0.349